## Reaction thermochemistry, calculated (gas phase, 298.15 K, ±3 kJ/mol)

| reaction | type | heat of reaction (kJ/mol) |
| --- | --- | --- |
| O=C(CCl)Oc1coc(C(=O)O)n1 + Cl (hydrogen chloride) -> CC(=O)Oc1coc(C(=O)O)n1 + ClCl (chlorine) | reverse of the chlorination of a saturated carbon | 88.4 |
| CC (ethane) + O=COc1coc(C(=O)O)n1 -> CC(=O)Oc1coc(C(=O)O)n1 + C (methane) | reverse of the exchange of groups with methane | -45.8 |
| CNC(=O)c1nc(OC(C)=O)co1 + O (water) -> CC(=O)Oc1coc(C(=O)O)n1 + CN (methylamine) | reverse of the condensation of the acid with methylamine | 47.3 |
| CC(=O)Oc1cocn1 + O=C=O (carbon dioxide) -> CC(=O)Oc1coc(C(=O)O)n1 | reverse of the loss of carbon dioxide | 37.8 |
| COC(=O)c1nc(OC(C)=O)co1 + O (water) -> CC(=O)Oc1coc(C(=O)O)n1 + CO (methanol) | reverse of the esterification with methanol | 19.5 |
| CC(=O)O (acetic acid) + O=C(O)c1nc(O)co1 -> CC(=O)Oc1coc(C(=O)O)n1 + O (water) | reverse of the hydrolysis of the C(=O)-O bond | 7.9 |
| CC(=O)Oc1nc(C(=O)O)oc1[N+](=O)[O-] + O (water) -> CC(=O)Oc1coc(C(=O)O)n1 + O[N+](=O)[O-] (nitric acid) | reverse of the nitration of the aromatic ring with nitric acid | 74.0 |
| CC(=O)Oc1nc(C(=O)O)oc1Cl + Cl (hydrogen chloride) -> CC(=O)Oc1coc(C(=O)O)n1 + ClCl (chlorine) | reverse of the chlorination of the aromatic ring | 91.7 |